Isomers (computed, gas phase, 298.15 K)

C9H15N5O4S (±0.3 kcal/mol)

isomer,relative enthalpy (kcal/mol)
NC(=O)OC[C@@H]1[C@@H](OCc2nnon2)[C@H](S)C[C@@H]1N,0.0
NC(=O)OC[C@@H]1[C@@H](OCc2nnon2)[C@@H](S)C[C@H]1N,0.1
NC(=O)OC[C@@H]1[C@@H](OCc2nnon2)[C@@H](S)C[C@@H]1N,1.3
NC(=O)OC[C@@H]1[C@H](OCc2nnon2)[C@@H](S)C[C@@H]1N,2.2

C8H9NO3 (±0.2 kcal/mol)

isomer,relative enthalpy (kcal/mol)
NC(=O)/C=C/C=C/C=C/C(=O)O,0.0
NC(=O)/C=C/C=C/C=C\C(=O)O,1.6
NC(=O)/C=C/C=C\C=C\C(=O)O,2.0
NC(=O)/C=C/C=C\C=C/C(=O)O,3.3

C9H3ClF3N3O4S (±0.3 kcal/mol)

isomer,relative enthalpy (kcal/mol)
O=C(O)/C(=C/Oc1nsc(C(F)(F)F)c1Cl)c1nnco1,0.0
O=C(O)/C(=C\Oc1nsc(C(F)(F)F)c1Cl)c1nnco1,2.9

C9H17NO2 (±0.5 kcal/mol)

isomer,relative enthalpy (kcal/mol)
CC(C)(C)[C@@H]1NC(=O)[C@H]1CCO,0.0
CN(C)[C@@H]1CCC(=O)[C@@H](CO)C1,10.3
CN(C)[C@@H]1C[C@@H](CO)CCC1=O,13.5
CO[C@@H]1CCC(=O)[C@@H](N(C)C)C1,21.8
CON1CC[C@@H](C(C)C)CC1=O,31.4